Computed reaction enthalpies from bond strengths (isolated molecules, 298.15 K, bond dissociation enthalpies in kcal/mol, from a machine-learned potential, ±0.6 kcal/mol)

Nc1cccc(C(=O)OCS)c1 + Cl (hydrogen chloride) -> Nc1cccc(C(=O)OCCl)c1 + S (hydrogen sulfide); broken C-S in Nc1cccc(C(=O)OCS)c1 74.3, Cl-H in Cl (hydrogen chloride) 103.0; formed C-Cl in Nc1cccc(C(=O)OCCl)c1 82.2, S-H in S (hydrogen sulfide) 90.9; ΔH 177.3 - 173.1 = 4.2 kcal/mol

NCC1CCCC([N+](=O)[O-])O1 + ClCl (chlorine) -> O=[N+]([O-])C1CCCC(CCl)O1 + NCl; broken C-N in NCC1CCCC([N+](=O)[O-])O1 87.7, Cl-Cl in ClCl (chlorine) 57.8; formed C-Cl in O=[N+]([O-])C1CCCC(CCl)O1 85.0, N-Cl in NCl 61.3; ΔH 145.5 - 146.3 = -0.8 kcal/mol

c1ccc(-c2cscc2C2CC2)cc1 + C (methane) -> Cc1cscc1C1CC1 + c1ccccc1 (benzene); broken C-C in c1ccc(-c2cscc2C2CC2)cc1 119.4, C-H in C (methane) 104.7; formed C-C in Cc1cscc1C1CC1 105.7, C-H in c1ccccc1 (benzene) 112.6; ΔH 224.1 - 218.3 = 5.8 kcal/mol